Bond strengths, computed (isolated molecules, 298.15 K, some bonds left out, ±2 kJ/mol):

**C=CC(C)CC(C=C)Cc1ccccc1**

bond  radicals formed                                   bond dissociation enthalpy (kJ/mol)
C-C   C=C[CH]CC(C)C=C + benzyl radical, [CH2]c1ccccc1   263
C-C   C=C[CH]C + [CH2]C(C=C)Cc1ccccc1                   310
C-C   C=C[CH]CC(C=C)Cc1ccccc1 + methyl radical, [CH3]   311
C-C   [CH2]C(C)C=C + C=C[CH]Cc1ccccc1                   315
C-H   C=C[C](C)CC(C=C)Cc1ccccc1 + hydrogen atom, [H]    344
C-H   C=C[C](Cc1ccccc1)CC(C)C=C + hydrogen atom, [H]    348
C-H   C=CC(C)CC([CH]c1ccccc1)C=C + hydrogen atom, [H]   372
C-H   C=CC(C)[CH]C(C=C)Cc1ccccc1 + hydrogen atom, [H]   413
C-C   vinyl radical, [CH]=C + C=CC(C[CH]C)Cc1ccccc1     414
C-C   C=CC(C)C[CH]Cc1ccccc1 + vinyl radical, [CH]=C     416
C-H   [CH2]C(C=C)CC(C=C)Cc1ccccc1 + hydrogen atom, [H]  427
C-C   [CH2]C(C=C)CC(C)C=C + phenyl radical, [c]1ccccc1  430
C-H   C=[C]C(Cc1ccccc1)CC(C)C=C + hydrogen atom, [H]    448
C-H   C=[C]C(C)CC(C=C)Cc1ccccc1 + hydrogen atom, [H]    448
C-H   [CH]=CC(C)CC(C=C)Cc1ccccc1 + hydrogen atom, [H]   461
C-H   [CH]=CC(Cc1ccccc1)CC(C)C=C + hydrogen atom, [H]   462
C-H   C=CC(C)CC(C=C)Cc1[c]cccc1 + hydrogen atom, [H]    469
C-H   C=CC(C)CC(C=C)Cc1c[c]ccc1 + hydrogen atom, [H]    471
C-H   C=CC(C)CC(C=C)Cc1cc[c]cc1 + hydrogen atom, [H]    472

**O=C(O)CNc1cccc(C(=O)O)c1**

bond  radicals formed                                   bond dissociation enthalpy (kJ/mol)
C-N   [CH2]C(=O)O + [NH]c1cccc(C(=O)O)c1                293
C-H   O=C(O)[CH]Nc1cccc(C(=O)O)c1 + hydrogen atom, [H]  330
C-C   O=[C]O + [CH2]Nc1cccc(C(=O)O)c1                   349
N-H   O=C(O)C[N]c1cccc(C(=O)O)c1 + hydrogen atom, [H]   374
C-N   [NH]CC(=O)O + O=C(O)c1c[c]ccc1                    424
C-C   O=C(O)CNc1c[c]ccc1 + O=[C]O                       446
O-H   [O]C(=O)c1cccc(NCC(=O)O)c1 + hydrogen atom, [H]   455
C-O   O=[C]c1cccc(NCC(=O)O)c1 + hydroxyl radical, [OH]  456
C-O   O=[C]CNc1cccc(C(=O)O)c1 + hydroxyl radical, [OH]  462
C-H   O=C(O)CNc1c[c]cc(C(=O)O)c1 + hydrogen atom, [H]   470
C-H   O=C(O)CNc1[c]ccc(C(=O)O)c1 + hydrogen atom, [H]   472
C-H   O=C(O)CNc1[c]c(C(=O)O)ccc1 + hydrogen atom, [H]   476
C-H   O=C(O)CNc1cc[c]c(C(=O)O)c1 + hydrogen atom, [H]   479

**CN(CC=NO)C1CS1**

bond  radicals formed                           bond dissociation enthalpy (kJ/mol)
N-O   CN(CC=[N])C1CS1 + hydroxyl radical, [OH]  259
C-H   CN([CH]C=NO)C1CS1 + hydrogen atom, [H]    343
C-N   C[N]CC=NO + [CH]1CS1                      353
O-H   CN(CC=N[O])C1CS1 + hydrogen atom, [H]     353
C-C   [CH2]N(C)C1CS1 + [CH]=NO                  375
C-H   [CH2]N(CC=NO)C1CS1 + hydrogen atom, [H]   396
C-H   CN(CC=NO)[C]1CS1 + hydrogen atom, [H]     405
C-H   CN(C[C]=NO)C1CS1 + hydrogen atom, [H]     441

**O=[N+]([O-])c1ccc2cccc(CO)c2c1**

bond  radicals formed                                             bond dissociation enthalpy (kJ/mol)
C-N   O=[N+][O-] + OCc1cccc2cc[c]cc12                             308
C-O   [CH2]c1cccc2ccc([N+](=O)[O-])cc12 + hydroxyl radical, [OH]  334
C-H   O=[N+]([O-])c1ccc2cccc([CH]O)c2c1 + hydrogen atom, [H]      342
C-C   O=[N+]([O-])c1ccc2ccc[c]c2c1 + [CH2]O                       418
O-H   [O]Cc1cccc2ccc([N+](=O)[O-])cc12 + hydrogen atom, [H]       441
C-H   O=[N+]([O-])c1ccc2cc[c]c(CO)c2c1 + hydrogen atom, [H]       473
C-H   O=[N+]([O-])c1ccc2c[c]cc(CO)c2c1 + hydrogen atom, [H]       473
C-H   O=[N+]([O-])c1ccc2[c]ccc(CO)c2c1 + hydrogen atom, [H]       475
C-H   O=[N+]([O-])c1c[c]c2cccc(CO)c2c1 + hydrogen atom, [H]       476
C-H   O=[N+]([O-])c1[c]c2c(CO)cccc2cc1 + hydrogen atom, [H]       480
C-H   O=[N+]([O-])c1[c]cc2cccc(CO)c2c1 + hydrogen atom, [H]       484